Bond dissociation enthalpies (computed, gas phase, 298.15 K, ±2 kJ/mol)

C#Cc1cncnc1:

bond  radicals formed      bond dissociation enthalpy (kJ/mol)
C-C   [C]#C + [c]1cncnc1   587.2
C-H   [C]#Cc1cncnc1 + [H]  553.9
C-H   C#Cc1cn[c]nc1 + [H]  458.0
C-H   C#Cc1[c]ncnc1 + [H]  450.4

C#Cc1ncc(Br)cn1:

bond  radicals formed          bond dissociation enthalpy (kJ/mol)
C-H   [C]#Cc1ncc(Br)cn1 + [H]  561.0
C-C   [C]#C + Brc1cn[c]nc1     559.2
C-H   C#Cc1n[c]c(Br)cn1 + [H]  451.6
C-Br  C#Cc1nc[c]cn1 + [Br]     344.2

C#Cc1ncc(C(=O)O)cn1:

bond  radicals formed              bond dissociation enthalpy (kJ/mol)
C-H   [C]#Cc1ncc(C(=O)O)cn1 + [H]  561.3
C-C   [C]#C + O=C(O)c1cn[c]nc1     557.7
O-H   C#Cc1ncc(C([O])=O)cn1 + [H]  466.1
C-O   C#Cc1ncc([C]=O)cn1 + [OH]    461.5
C-H   C#Cc1n[c]c(C(=O)O)cn1 + [H]  451.5
C-C   C#Cc1nc[c]cn1 + O=[C]O       447.7

C#Cc1ncc(C(C)(C)C)cn1:

bond  radicals formed                  bond dissociation enthalpy (kJ/mol)
C-H   [C]#Cc1ncc(C(C)(C)C)cn1 + [H]    559.4
C-C   [C]#C + CC(C)(C)c1cn[c]nc1       558.1
C-H   C#Cc1n[c]c(C(C)(C)C)cn1 + [H]    439.3
C-H   C#Cc1ncc(C([CH2])(C)C)cn1 + [H]  429.5
C-C   C#Cc1nc[c]cn1 + C[C](C)C         423.7
C-C   C#Cc1ncc([C](C)C)cn1 + [CH3]     314.6